A relaxed molecule: computed positions (Å); atoms in the order of the SMILES, hydrogens last

C=C(C)/C=C/C=C/OC(F)(F)F:

Bonds of each atom but hydrogen, with their lengths:
C1: C2 1.342, H13 1.081, H14 1.080
C2: C1 1.342, C3 1.500, C4 1.457
C3: C2 1.500, H15 1.091, H16 1.088, H17 1.091
C4: C2 1.457, C5 1.346, H18 1.086
C5: C4 1.346, C6 1.446, H19 1.084
C6: C5 1.446, C7 1.333, H20 1.083
C7: C6 1.333, O8 1.385, H21 1.080
O8: C7 1.385, C9 1.346
C9: O8 1.346, F10 1.318, F11 1.335, F12 1.334
F10: C9 1.318
F11: C9 1.335
F12: C9 1.334

atom x y z
C1 3.061 -0.278 2.409
C2 2.071 0.298 1.709
C3 1.826 1.777 1.766
C4 1.208 -0.523 0.870
C5 0.183 -0.058 0.132
C6 -0.653 -0.905 -0.690
C7 -1.666 -0.414 -1.404
O8 -2.439 -1.268 -2.173
C9 -3.436 -0.684 -2.864
F10 -4.077 -1.625 -3.527
F11 -4.303 -0.057 -2.066
F12 -2.985 0.222 -3.733
H13 3.716 0.306 3.040
H14 3.230 -1.344 2.361
H15 1.916 2.226 0.776
H16 2.542 2.259 2.428
H17 0.821 1.992 2.132
H18 1.425 -1.587 0.853
H19 -0.048 1.001 0.138
H20 -0.452 -1.969 -0.726
H21 -1.942 0.630 -1.429